# Tautomeric equilibria, computed (gas phase, 298.15 K, machine-learned potential, ±0.02 eV)

{"tautomer_a": "CSc1cnc(C(N)=O)[nH]1", "tautomer_b": "CSc1c[nH]c(C(N)=O)n1", "delta_h_a_to_b_ev": -0.056, "delta_g_a_to_b_ev": -0.062}
{"tautomer_a": "CSc1cnc(C(=N)O)[nH]1", "tautomer_b": "CSc1c[nH]c(C(N)=O)n1", "delta_h_a_to_b_ev": -0.589, "delta_g_a_to_b_ev": -0.622}
{"tautomer_a": "CSc1c[nH]c(C(=N)O)n1", "tautomer_b": "CSc1c[nH]c(C(N)=O)n1", "delta_h_a_to_b_ev": -0.565, "delta_g_a_to_b_ev": -0.592}
{"tautomer_a": "CSC1=NC(=C(N)O)N=C1", "tautomer_b": "CSc1c[nH]c(C(N)=O)n1", "delta_h_a_to_b_ev": -0.749, "delta_g_a_to_b_ev": -0.757}
{"tautomer_a": "C=C1NC=C(SC)N1", "tautomer_b": "CSc1c[nH]c(C)n1", "delta_h_a_to_b_ev": -1.145, "delta_g_a_to_b_ev": -1.167}
{"tautomer_a": "CSc1cnc(C)[nH]1", "tautomer_b": "CSc1c[nH]c(C)n1", "delta_h_a_to_b_ev": -0.074, "delta_g_a_to_b_ev": -0.090}